**Reaction thermochemistry, computed (gas phase, 298.15 K, ±3 kJ/mol)**

{"reaction": "O=C(Cc1ccc([N+](=O)[O-])cc1)NO + C = CC(=O)NO + Cc1ccc([N+](=O)[O-])cc1", "heat_of_reaction_kj_per_mol": 3.7}
{"reaction": "O=C(Cc1ccc([N+](=O)[O-])cc1)NO + ClCl = O=C(NO)C(Cl)c1ccc([N+](=O)[O-])cc1 + Cl", "heat_of_reaction_kj_per_mol": -108.6}
{"reaction": "c1csc(-c2ccno2)c1 + ClCl = Clc1cc(-c2cccs2)on1 + Cl", "heat_of_reaction_kj_per_mol": -109.9}
{"reaction": "c1csc(-c2ccno2)c1 + O[N+](=O)[O-] = O=[N+]([O-])c1ccc(-c2ccno2)s1 + O", "heat_of_reaction_kj_per_mol": -106.1}
{"reaction": "CN(C)C1CCCC1C(F)(F)F + ClCl = CN(C)C1CC(Cl)CC1C(F)(F)F + Cl", "heat_of_reaction_kj_per_mol": -127.8}
{"reaction": "CN(C)C1CCCC1C(F)(F)F + ClCl = CN(C)C1CCC(Cl)C1C(F)(F)F + Cl", "heat_of_reaction_kj_per_mol": -122.0}